## Deprotonation enthalpies, computed (isolated molecules, 298.15 K, ±0.5 kcal/mol)

### COC(CC(C)C)=NCB(O)O

{"ion_formed": "COC(CC(C)C)=NCB([O-])O", "atom": "O", "deprotonation_enthalpy_kcal_per_mol": 363.8}

### CS(=O)(=O)C(N)C(=O)O

{"ion_formed": "CS(=O)(=O)C(N)C(=O)[O-]", "atom": "O", "deprotonation_enthalpy_kcal_per_mol": 324.6}
{"ion_formed": "CS(=O)(=O)[C-](N)C(=O)O", "atom": "C", "deprotonation_enthalpy_kcal_per_mol": 337.6}
{"ion_formed": "[CH2-]S(=O)(=O)C(N)C(=O)O", "atom": "C", "deprotonation_enthalpy_kcal_per_mol": 356.0}

### C#CCOC(=O)C(N)C=C

{"ion_formed": "C#CCOC(=O)[C-](N)C=C", "atom": "C", "deprotonation_enthalpy_kcal_per_mol": 350.5}
{"ion_formed": "[C-]#CCOC(=O)C(N)C=C", "atom": "C", "deprotonation_enthalpy_kcal_per_mol": 368.7}
{"ion_formed": "C#CCOC(=O)C([NH-])C=C", "atom": "N", "deprotonation_enthalpy_kcal_per_mol": 381.5}

### CC(=O)NCC(=O)C(C=O)C(C)C1CCC1

{"ion_formed": "CC(=O)NCC(=O)[C-](C=O)C(C)C1CCC1", "atom": "C", "deprotonation_enthalpy_kcal_per_mol": 326.4}
{"ion_formed": "CC(=O)N[CH-]C(=O)C(C=O)C(C)C1CCC1", "atom": "C", "deprotonation_enthalpy_kcal_per_mol": 342.1}
{"ion_formed": "CC(=O)[N-]CC(=O)C(C=O)C(C)C1CCC1", "atom": "N", "deprotonation_enthalpy_kcal_per_mol": 344.5}
{"ion_formed": "[CH2-]C(=O)NCC(=O)C(C=O)C(C)C1CCC1", "atom": "C", "deprotonation_enthalpy_kcal_per_mol": 362.8}

### CCN1CCOC(C=O)C1

{"ion_formed": "CCN1CCO[C-](C=O)C1", "atom": "C", "deprotonation_enthalpy_kcal_per_mol": 363.1}